# Computed dissociation curves (isolated molecules, molecules kept rigid in the shapes that they have in contact, zero with the same shapes far apart, from a machine-learned potential, ±0.4 kJ/mol)

## C/N=C/B(O)O and acetonitrile, CC#N, H···N

distance (Å),interaction energy (kJ/mol)
1.62,-6.8
1.82,-21.7
2.02,-24.9
2.22,-23.3
2.42,-20.0
2.72,-14.8
3.02,-10.6
3.52,-5.9
4.02,-3.3
5.02,-1.1
6.02,-0.4
8.02,-0.1

## C=C/C=C/P and methane, C, P···C

distance (Å),interaction energy (kJ/mol)
3.81,-2.8
4.01,-4.6
4.21,-5.0
4.41,-4.8
4.61,-4.3
4.91,-3.4
5.21,-2.6
5.71,-1.6
6.21,-1.0
7.21,-0.4
8.21,-0.2
10.21,0.0

## C/N=C/C=O and 2-pyridone, O=c1cccc[nH]1, O···H

distance (Å),interaction energy (kJ/mol)
1.52,-18.3
1.72,-40.9
1.92,-45.9
2.12,-43.3
2.32,-38.0
2.62,-29.7
2.92,-22.8
3.42,-14.8
3.92,-10.0
4.92,-5.1
5.92,-3.0
7.92,-1.3

## CCOC(C)=N and hydrogen chloride, Cl, N···H

distance (Å),interaction energy (kJ/mol)
1.35,-17.7
1.55,-39.4
1.75,-44.2
1.95,-41.7
2.15,-36.4
2.45,-27.6
2.75,-20.3
3.25,-11.9
3.75,-7.2
4.75,-3.0
5.75,-1.4
7.75,-0.5

## O/C=C/B(O)O and ethylene, C=C, H···C

distance (Å),interaction energy (kJ/mol)
2.00,-5.6
2.20,-12.0
2.40,-13.5
2.60,-12.7
2.80,-11.0
3.10,-8.2
3.40,-5.8
3.90,-3.2
4.40,-1.7
5.40,-0.6
6.40,-0.2
8.40,0.0

## O=S(=O)(O)CCl and acetone, CC(C)=O, H···O

distance (Å),interaction energy (kJ/mol)
1.22,-8.8
1.42,-48.7
1.62,-56.7
1.82,-52.7
2.02,-44.8
2.32,-32.7
2.62,-23.2
3.12,-12.9
3.62,-7.4
4.62,-2.8
5.62,-1.1
7.62,-0.3